Calculated vibrations (isolated molecules, harmonic)

C#CC/C=C\C=N/C(C)(C)C, C10H15N

Harmonic vibrations (cm^-1): 19, 28, 82, 126, 170, 200, 203, 226, 256, 287, 293, 316, 339, 392, 404, 411, 494, 525, 596, 648, 658, 703, 729, 767, 892, 931, 936, 938, 941, 959, 963, 1005, 1016, 1058, 1060, 1130, 1233, 1243, 1265, 1268, 1284, 1320, 1398, 1401, 1406, 1431, 1456, 1477, 1481, 1490, 1493, 1507, 1509, 1523, 1652, 1692, 2179, 3035, 3040, 3041, 3044, 3101, 3112, 3113, 3120, 3124, 3125, 3136, 3137, 3165, 3227, 3464
Zero-point energy: 588 kJ/mol
Entropy at 298.15 K (vibrations below 60 cm^-1 counted as 60): 464.7 J/(mol K)
Rotational constants (GHz): 3.065, 0.399, 0.397

C#CC/C=C/C=N\C(C)=O, C8H9NO

Harmonic vibrations (cm^-1): 35, 46, 66, 107, 139, 142, 199, 246, 319, 334, 377, 465, 505, 633, 653, 655, 668, 688, 784, 819, 894, 957, 969, 997, 1021, 1053, 1070, 1158, 1233, 1240, 1274, 1334, 1367, 1395, 1423, 1466, 1475, 1484, 1677, 1707, 1766, 2184, 3034, 3052, 3064, 3109, 3127, 3151, 3172, 3185, 3462
Zero-point energy: 391 kJ/mol
Entropy at 298.15 K (vibrations below 60 cm^-1 counted as 60): 439.8 J/(mol K)
Rotational constants (GHz): 2.161, 0.701, 0.586